Calculated conformers (isolated molecules, atoms numbered as in the SMILES, hydrogens last, ±0.004 eV):

**OCCc1nccnc1/C(S)=C\[C@@H]1CCCC[C@@]1(Cl)B(O)O**

| conformer | shape | energy above the lowest (eV) |
| --- | --- | --- |
| 1 | H23-O1-C2-C3 75°; O1-C2-C3-C4 -54°; C2-C3-C4-N5 -17°; N8-C9-C10-S11 -112°; C9-C10-S11-H30 48°; C12 on C13 equatorial; Cl19 on C18 axial; B20 on C18 equatorial; hydrogen bond O1-H···N5 2.20 Å; hydrogen bond O21-H···O1 1.84 Å | 0.000 |
| 2 | H23-O1-C2-C3 58°; O1-C2-C3-C4 -159°; C2-C3-C4-N5 -32°; N8-C9-C10-S11 -113°; C9-C10-S11-H30 43°; C12 on C13 equatorial; Cl19 on C18 axial; B20 on C18 equatorial; hydrogen bond O1-H···O21 2.24 Å | 0.312 |
| 3 | H23-O1-C2-C3 -68°; O1-C2-C3-C4 179°; C2-C3-C4-N5 72°; N8-C9-C10-S11 -114°; C9-C10-S11-H30 43°; C12 on C13 equatorial; Cl19 on C18 axial; B20 on C18 equatorial | 0.323 |
| 4 | H23-O1-C2-C3 175°; O1-C2-C3-C4 -65°; C2-C3-C4-N5 -56°; N8-C9-C10-S11 -81°; C9-C10-S11-H30 -42°; C12 on C13 equatorial; Cl19 on C18 axial; B20 on C18 equatorial | 0.575 |

**CC(C)N[C@@H](C(=O)O)c1ccc(Cl)cc1**

| conformer | shape | energy above the lowest (eV) |
| --- | --- | --- |
| 1 | C1-C2-N4-C5 -169°; C2-N4-C5-C6 140°; N4-C5-C6-O7 1°; C5-C6-O8-H25 -180°; N4-C5-C9-C10 146°; hydrogen bond N4-H···O7 2.17 Å | 0.000 |
| 2 | C1-C2-N4-C5 -164°; C2-N4-C5-C6 89°; N4-C5-C6-O7 -162°; C5-C6-O8-H25 -4°; N4-C5-C9-C10 102°; hydrogen bond O8-H···N4 1.89 Å | 0.008 |
| 3 | C1-C2-N4-C5 -160°; C2-N4-C5-C6 73°; N4-C5-C6-O7 27°; C5-C6-O8-H25 -177°; N4-C5-C9-C10 -11° | 0.015 |
| 4 | C1-C2-N4-C5 168°; C2-N4-C5-C6 159°; N4-C5-C6-O7 -7°; C5-C6-O8-H25 179°; N4-C5-C9-C10 -39° | 0.017 |
| 5 | C1-C2-N4-C5 65°; C2-N4-C5-C6 100°; N4-C5-C6-O7 -163°; C5-C6-O8-H25 -7°; N4-C5-C9-C10 106°; hydrogen bond O8-H···N4 1.89 Å | 0.045 |

**CC(=O)Oc1cnccc1O**

| conformer | shape | energy above the lowest (eV) |
| --- | --- | --- |
| 1 | C1-C2-O4-C5 -172°; C2-O4-C5-C6 135°; C9-C10-O11-H18 -147°; hydrogen bond O11-H···O3 1.78 Å | 0.000 |
| 2 | C1-C2-O4-C5 -178°; C2-O4-C5-C6 -57°; C9-C10-O11-H18 -177° | 0.067 |
| 3 | C1-C2-O4-C5 175°; C2-O4-C5-C6 112°; C9-C10-O11-H18 -3° | 0.117 |
| 4 | C1-C2-O4-C5 2°; C2-O4-C5-C6 82°; C9-C10-O11-H18 173° | 0.198 |
| 5 | C1-C2-O4-C5 -7°; C2-O4-C5-C6 108°; C9-C10-O11-H18 3° | 0.307 |

**COCc1cncc(OC(F)(F)F)c1**

| conformer | shape | energy above the lowest (eV) |
| --- | --- | --- |
| 1 | C1-O2-C3-C4 180°; O2-C3-C4-C5 167°; C7-C8-O9-C10 95°; C8-O9-C10-F11 61° | 0.000 |
| 2 | C1-O2-C3-C4 -71°; O2-C3-C4-C5 139°; C7-C8-O9-C10 -178°; C8-O9-C10-F11 179° | 0.006 |
| 3 | C1-O2-C3-C4 179°; O2-C3-C4-C5 151°; C7-C8-O9-C10 180°; C8-O9-C10-F11 61° | 0.015 |
| 4 | C1-O2-C3-C4 71°; O2-C3-C4-C5 -137°; C7-C8-O9-C10 -2°; C8-O9-C10-F11 -60° | 0.027 |
| 5 | C1-O2-C3-C4 179°; O2-C3-C4-C5 170°; C7-C8-O9-C10 2°; C8-O9-C10-F11 60° | 0.027 |

**C[C@@H](Cl)Oc1cnc(CN)cn1**

| conformer | shape | energy above the lowest (eV) |
| --- | --- | --- |
| 1 | C1-C2-O4-C5 164°; C2-O4-C5-C6 171°; N7-C8-C9-N10 56°; C8-C9-N10-H20 -56° | 0.000 |
| 2 | C1-C2-O4-C5 163°; C2-O4-C5-C6 171°; N7-C8-C9-N10 161°; C8-C9-N10-H20 -74° | 0.021 |
| 3 | C1-C2-O4-C5 163°; C2-O4-C5-C6 173°; N7-C8-C9-N10 59°; C8-C9-N10-H20 -57° | 0.022 |
| 4 | C1-C2-O4-C5 90°; C2-O4-C5-C6 176°; N7-C8-C9-N10 -59°; C8-C9-N10-H20 -60° | 0.089 |
| 5 | C1-C2-O4-C5 90°; C2-O4-C5-C6 173°; N7-C8-C9-N10 -62°; C8-C9-N10-H20 174° | 0.114 |

**CC(=O)CCOC(=S)Cc1ccncc1**

| conformer | shape | energy above the lowest (eV) |
| --- | --- | --- |
| 1 | C1-C2-C4-C5 141°; C2-C4-C5-O6 -65°; C4-C5-O6-C7 158°; C5-O6-C7-S8 8°; O6-C7-C9-C10 44° | 0.000 |
| 2 | C1-C2-C4-C5 -166°; C2-C4-C5-O6 66°; C4-C5-O6-C7 178°; C5-O6-C7-S8 -5°; O6-C7-C9-C10 -91° | 0.011 |
| 3 | C1-C2-C4-C5 178°; C2-C4-C5-O6 175°; C4-C5-O6-C7 83°; C5-O6-C7-S8 2°; O6-C7-C9-C10 79° | 0.013 |
| 4 | C1-C2-C4-C5 167°; C2-C4-C5-O6 -69°; C4-C5-O6-C7 176°; C5-O6-C7-S8 3°; O6-C7-C9-C10 85° | 0.017 |
| 5 | C1-C2-C4-C5 -160°; C2-C4-C5-O6 67°; C4-C5-O6-C7 174°; C5-O6-C7-S8 -1°; O6-C7-C9-C10 58° | 0.022 |